Reaction thermochemistry, computed (isolated molecules, 298.15 K, ±3 kJ/mol):

| reaction | type | heat of reaction (kJ/mol) | Gibbs energy of reaction (kJ/mol) |
| --- | --- | --- | --- |
| C#CC(N)(C#N)Cc1ccncc1 + hydrogen, [H][H] = C=CC(N)(C#N)Cc1ccncc1 | hydrogenation of the C#C bond to C=C | -193.1 | -155.1 |
| C#CC(N)(C#N)Cc1ccncc1 + chlorine, ClCl = C#CC(N)(C#N)C(Cl)c1ccncc1 + hydrogen chloride, Cl | chlorination of a saturated carbon | -109.9 | -106.7 |
| C#CC(N)(C#N)Cc1ccncc1 + chlorine, ClCl = C#CC(N)(C#N)Cc1ccnc(Cl)c1 + hydrogen chloride, Cl | chlorination of the aromatic ring | -128.1 | -125.5 |
| C#CC(N)(C#N)Cc1ccncc1 + chlorine, ClCl = C#CC(N)(C#N)Cc1ccncc1Cl + hydrogen chloride, Cl | chlorination of the aromatic ring | -115.2 | -112.0 |
| C#CC(N)(C#N)Cc1ccncc1 + nitric acid, O[N+](=O)[O-] = C#CC(N)(C#N)Cc1ccncc1[N+](=O)[O-] + water, O | nitration of the aromatic ring with nitric acid | -108.9 | -100.6 |
| C#CC(N)(C#N)Cc1ccncc1 + nitric acid, O[N+](=O)[O-] = C#CC(N)(C#N)Cc1ccnc([N+](=O)[O-])c1 + water, O | nitration of the aromatic ring with nitric acid | -117.9 | -111.6 |
| C#CC(N)(C#N)Cc1ccncc1 + methane, C = propyne, C#CC + N#CC(N)Cc1ccncc1 | exchange of groups with methane | -5.7 | -11.8 |
| C#CC(N)(C#N)Cc1ccncc1 + water, O = C#CC(N)(Cc1ccncc1)C(N)=O | addition of water to the C≡N bond | -98.9 | -49.6 |
| C#CCC(C)(N)C#N + chlorine, ClCl = C#CC(Cl)C(C)(N)C#N + hydrogen chloride, Cl | chlorination of a saturated carbon | -103.7 | -100.9 |
| C#CCC(C)(N)C#N + water, O = C#CCC(C)(N)C(N)=O | addition of water to the C≡N bond | -90.0 | -41.7 |
| C#CCC(C)(N)C#N + hydrogen, [H][H] = C=CCC(C)(N)C#N | hydrogenation of the C#C bond to C=C | -172.9 | -135.7 |
| C#CCC(C)(N)C#N + chlorine, ClCl = C#CCC(N)(C#N)CCl + hydrogen chloride, Cl | chlorination of a saturated carbon | -108.7 | -106.3 |
| C#CCC(C)(N)C#N + methane, C = acetylene, C#C + CCC(C)(N)C#N | exchange of groups with methane | 26.3 | 26.6 |
| C#CCC(N)(C#N)C1CC1 + hydrogen, [H][H] = C#CCC(N)(C#N)CCC | opening of the three-membered ring with hydrogen | -153.0 | -121.5 |
| C#CCC(N)(C#N)C1CC1 + water, O = C#CCC(N)(C(N)=O)C1CC1 | addition of water to the C≡N bond | -85.9 | -37.3 |
| C#CCC(N)(C#N)C1CC1 + hydrogen, [H][H] = C=CCC(N)(C#N)C1CC1 | hydrogenation of the C#C bond to C=C | -171.9 | -135.5 |
| C#CCC(N)(C#N)C1CC1 + methane, C = ethylacetylene, C#CCC + N#CC(N)C1CC1 | exchange of groups with methane | 21.4 | 10.8 |
| C#CCC(N)(C#N)C1CC1 + chlorine, ClCl = C#CCC(N)(C#N)C1CC1Cl + hydrogen chloride, Cl | chlorination of a saturated carbon | -113.4 | -111.4 |
| C#CCC(N)(C#N)C1CC1 + methane, C = propyne, C#CC + CC(N)(C#N)C1CC1 | exchange of groups with methane | 1.4 | -4.0 |
| C#CCC(N)(C#N)C1CC1 + chlorine, ClCl = C#CCC(N)(C#N)C1(Cl)CC1 + hydrogen chloride, Cl | chlorination of a saturated carbon | -116.6 | -113.0 |
| C#CCC(N)(C#N)C1CC1 + hydrogen, [H][H] = C#CCC(N)(C#N)C(C)C | opening of the three-membered ring with hydrogen | -157.7 | -124.0 |
| C#CCC(N)(C#N)COC + water, O = C#CCC(N)(COC)C(N)=O | addition of water to the C≡N bond | -97.3 | -48.1 |
| C#CCC(N)(C#N)COC + chlorine, ClCl = C#CCC(N)(C#N)C(Cl)OC + hydrogen chloride, Cl | chlorination of a saturated carbon | -133.9 | -129.5 |
| C#CCC(N)(C#N)COC + methane, C = C#CCC(N)COC + acetonitrile, CC#N | exchange of groups with methane | 2.5 | -3.2 |
| C#CCC(N)(C#N)COC + hydrogen, [H][H] = C=CCC(N)(C#N)COC | hydrogenation of the C#C bond to C=C | -175.2 | -137.8 |
| C#CCC(N)(C#N)COC + methane, C = C#CCC(C)(N)C#N + dimethyl ether, COC | exchange of groups with methane | 18.7 | 12.8 |
| C#CCC(N)(C#N)COC + chlorine, ClCl = C#CC(Cl)C(N)(C#N)COC + hydrogen chloride, Cl | chlorination of a saturated carbon | -103.8 | -100.5 |
| C#CCCC(N)(S)C#N + chlorine, ClCl = C#CC(Cl)CC(N)(S)C#N + hydrogen chloride, Cl | chlorination of a saturated carbon | -103.8 | -98.8 |
| C#CCCC(N)(S)C#N + methane, C = propyne, C#CC + CCC(N)(S)C#N | exchange of groups with methane | 6.8 | 2.9 |
| C#CCCC(N)(S)C#N + chlorine, ClCl = C#CCC(Cl)C(N)(S)C#N + hydrogen chloride, Cl | chlorination of a saturated carbon | -116.3 | -111.3 |
| C#CCCC(N)(S)C#N + water, O = C#CCCC(N)(S)C(N)=O | addition of water to the C≡N bond | -100.7 | -48.6 |
| C#CCCC(N)(S)C#N + methane, C = C#CCCC(N)S + acetonitrile, CC#N | exchange of groups with methane | -7.0 | -12.4 |
| C#CCCC(N)(S)C#N + hydrogen, [H][H] = C=CCCC(N)(S)C#N | hydrogenation of the C#C bond to C=C | -167.9 | -130.7 |
| C#CCCC(N)C#N + chlorine, ClCl = C#CC(Cl)CC(N)C#N + hydrogen chloride, Cl | chlorination of a saturated carbon | -108.4 | -106.1 |
| C#CCCC(N)C#N + methane, C = propyne, C#CC + CCC(N)C#N | exchange of groups with methane | 8.4 | 2.7 |
| C#CCCC(N)C#N + hydrogen, [H][H] = C=CCCC(N)C#N | hydrogenation of the C#C bond to C=C | -169.0 | -132.0 |
| C#CCCC(N)C#N + chlorine, ClCl = C#CCC(Cl)C(N)C#N + hydrogen chloride, Cl | chlorination of a saturated carbon | -116.3 | -113.1 |
| C#CCCC(N)C#N + methane, C = C#CCCC(C)N + hydrogen cyanide, C#N | exchange of groups with methane | 32.0 | 30.8 |
| C#CCCC(N)C#N + water, O = C#CCCC(N)C(N)=O | addition of water to the C≡N bond | -84.6 | -34.9 |
| C=C(C)C(N)(C#N)CO + chlorine, ClCl = C=C(C)C(N)(C#N)C(O)Cl + hydrogen chloride, Cl | chlorination of a saturated carbon | -129.1 | -124.7 |
| C=C(C)C(N)(C#N)CO + bromine, BrBr = CC(Br)(CBr)C(N)(C#N)CO | addition of bromine to the C=C bond | -100.6 | -48.3 |
| C=C(C)C(N)(C#N)CO + hydrogen chloride, Cl = CC(C)(Cl)C(N)(C#N)CO | addition of hydrogen chloride to the C=C bond | -70.3 | -22.4 |
| C=C(C)C(N)(C#N)CO + hydrogen bromide, Br = CC(CBr)C(N)(C#N)CO | addition of hydrogen bromide to the C=C bond | -58.3 | -13.6 |
| C=C(C)C(N)(C#N)CO + methane, C = C=C(C)C(C)(N)C#N + methanol, CO | exchange of groups with methane | 25.1 | 15.4 |
| C=C(C)C(N)(C#N)CO + water, O = CC(C)(O)C(N)(C#N)CO | addition of water to the C=C bond | -64.4 | -13.9 |
| C=C(C)C(N)(C#N)CO + chlorine, ClCl = C=C(CCl)C(N)(C#N)CO + hydrogen chloride, Cl | chlorination of a saturated carbon | -110.0 | -105.9 |
| C=C(C)C(N)(C#N)CO + water, O = C=C(C)C(N)(CO)C(N)=O | addition of water to the C≡N bond | -95.3 | -45.1 |
| C=C(C)CC(N)(C#N)CCO + hydrogen chloride, Cl = CC(CCl)CC(N)(C#N)CCO | addition of hydrogen chloride to the C=C bond | -52.5 | -9.4 |
| C=C(C)CC(N)(C#N)CCO = C=CC(N)(C#N)CC(=C)C + water, O | loss of water | 39.8 | -9.8 |
| C=C(C)CC(N)(C#N)CCO + water, O = CC(C)(O)CC(N)(C#N)CCO | addition of water to the C=C bond | -51.9 | -2.3 |
| C=C(C)CC(N)(C#N)CCO = C=C(C)CC(N)(C#N)CC=O + hydrogen, [H][H] | loss of hydrogen from the alcohol | 73.4 | 34.6 |
| C=C(C)CC(N)(C#N)CCO + chlorine, ClCl = C=C(C)CC(N)(C#N)CC(O)Cl + hydrogen chloride, Cl | chlorination of a saturated carbon | -128.7 | -128.2 |
| C=C(C)CC(N)(C#N)CCO + methane, C = C=C(C)CC(N)CCO + acetonitrile, CC#N | exchange of groups with methane | 0.0 | -7.8 |
| C=C(C)CC(N)(C#N)CCO + 1,3-butadiene, C=CC=C = CC1(CC(N)(C#N)CCO)CC=CCC1 | Diels-Alder reaction with 1,3-butadiene | -144.2 | -81.1 |
| C=C(C)CC(N)(C#N)CCO + chlorine, ClCl = C=C(CCl)CC(N)(C#N)CCO + hydrogen chloride, Cl | chlorination of a saturated carbon | -115.3 | -113.6 |